## Calculated acidities of CC#CCCC=O (isolated molecules, 298.15 K, ±0.4 kcal/mol)

ion formed	atom	deprotonation enthalpy (kcal/mol)
CC#CC[CH-]C=O	C	362.3